One bond to hydrogen stretched or pressed: computed positions (Å) and forces (eV/Å, ±0.009); atoms in the order of the SMILES, hydrogens last

molecule	bond	relaxed length (Å)	length (Å)	force on H, away from its neighbour (eV/Å)	energy above the relaxed shape (eV)
NCC1=C[C@@H](C=O)C1	C8–H16	1.090	1.415	-4.407	0.979
FC(F)/C=C/c1ccco1	C7–H14	1.076	1.183	-2.889	0.171
O[C@@H]1C[C@H]1/C=C\S	C4–H12	1.083	0.954	6.545	0.374
FC/C=C/C=C/C=C/c1ccco1	C11–H23	1.074	1.291	-4.374	0.573
CN(C)/C=C\C=C\C#N	C7–H19	1.082	1.190	-2.786	0.167
CS(=O)(=O)/C=C/OCCCl	C8–H16	1.091	1.004	3.698	0.149

## NCC1=C[C@@H](C=O)C1

Positions:
N1 0.929 0.126 -2.566
C2 1.031 -0.764 -1.417
C3 0.360 -0.164 -0.237
C4 -0.355 0.953 -0.035
C5 -0.587 0.677 1.443
C6 -2.014 0.365 1.775
O7 -2.654 0.894 2.650
C8 0.275 -0.611 1.206
H9 1.342 -0.301 -3.383
H10 1.440 0.980 -2.388
H11 0.538 -1.707 -1.664
H12 2.061 -1.020 -1.136
H13 -0.683 1.754 -0.680
H14 -0.186 1.395 2.154
H15 -2.468 -0.415 1.132
H16 1.494 -0.608 1.925
H17 -0.245 -1.553 1.387

Forces:
N1 -0.040 -0.022 0.000
C2 0.030 -0.003 0.004
C3 0.273 -0.086 0.175
C4 -0.019 -0.025 0.096
C5 0.164 0.063 0.119
C6 -0.006 -0.036 0.012
O7 -0.004 0.014 0.003
C8 3.143 0.204 1.661
H9 0.002 -0.001 0.000
H10 0.027 0.023 0.001
H11 -0.008 -0.007 -0.006
H12 -0.008 0.003 0.013
H13 -0.032 -0.029 -0.008
H14 0.009 0.004 -0.004
H15 -0.011 -0.005 -0.004
H16 -3.801 -0.066 -2.230
H17 0.282 -0.027 0.169

## FC(F)/C=C/c1ccco1

Positions:
F1 -2.147 -0.010 -3.223
C2 -2.204 -0.620 -2.006
F3 -2.497 -1.928 -2.252
C4 -0.903 -0.504 -1.306
C5 -0.811 0.092 -0.113
C6 0.407 0.250 0.639
C7 0.660 0.831 1.846
C8 2.062 0.688 2.078
C9 2.551 0.031 0.998
O10 1.561 -0.245 0.110
H11 -3.035 -0.187 -1.450
H12 -0.041 -0.923 -1.807
H13 -1.698 0.500 0.356
H14 -0.140 1.349 2.546
H15 2.626 1.023 2.929
H16 3.534 -0.300 0.719

Forces:
F1 0.003 -0.002 0.015
C2 0.013 -0.007 -0.025
F3 0.000 0.002 0.006
C4 -0.003 -0.015 -0.026
C5 -0.015 0.019 0.026
C6 -0.111 0.012 -0.008
C7 -1.838 1.215 1.637
C8 0.021 0.040 0.108
C9 -0.030 -0.001 -0.019
O10 0.015 0.011 0.013
H11 -0.005 0.006 0.007
H12 -0.006 0.003 0.003
H13 0.014 -0.006 -0.004
H14 1.945 -1.270 -1.718
H15 -0.013 -0.005 -0.021
H16 0.011 -0.002 0.005

## O[C@@H]1C[C@H]1/C=C\S

Positions:
O1 0.524 0.022 2.189
C2 0.754 0.262 0.829
C3 0.498 1.628 0.272
C4 -0.472 0.498 0.006
C5 -0.585 -0.097 -1.346
C6 -0.708 -1.411 -1.572
S7 -0.752 -2.689 -0.381
H8 1.265 0.376 2.686
H9 1.540 -0.333 0.380
H10 0.185 2.389 0.970
H11 1.118 1.961 -0.547
H12 -1.273 0.533 0.523
H13 -0.582 0.565 -2.202
H14 -0.799 -1.788 -2.581
H15 -0.603 -1.919 0.703

Forces:
O1 0.013 0.013 0.010
C2 0.067 0.026 -0.060
C3 0.070 -0.068 -0.023
C4 5.322 -0.215 -3.394
C5 0.070 -0.032 -0.042
C6 -0.004 0.040 -0.014
S7 0.008 -0.021 0.010
H8 -0.037 -0.015 -0.023
H9 0.016 0.004 0.002
H10 -0.024 0.016 0.013
H11 0.005 0.005 -0.001
H12 -5.500 0.263 3.538
H13 0.000 -0.005 -0.012
H14 -0.004 -0.007 -0.010
H15 -0.001 -0.004 0.005

## FC/C=C/C=C/C=C/c1ccco1

Positions:
F1 5.829 0.325 -2.494
C2 5.178 -0.693 -1.798
C3 3.706 -0.510 -1.882
C4 2.929 -0.354 -0.801
C5 1.491 -0.206 -0.853
C6 0.720 -0.061 0.243
C7 -0.712 0.089 0.199
C8 -1.473 0.220 1.305
C9 -2.902 0.372 1.304
C10 -3.804 0.508 2.319
C11 -5.090 0.622 1.709
C12 -4.875 0.547 0.373
O13 -3.551 0.395 0.105
H14 5.520 -0.660 -0.764
H15 5.495 -1.632 -2.253
H16 3.267 -0.517 -2.873
H17 3.389 -0.339 0.182
H18 1.024 -0.212 -1.833
H19 1.190 -0.058 1.221
H20 -1.189 0.096 -0.774
H21 -1.008 0.215 2.283
H22 -3.570 0.524 3.369
H23 -6.232 0.769 2.292
H24 -5.525 0.587 -0.482

Forces:
F1 -0.013 -0.013 0.008
C2 0.030 0.002 0.007
C3 0.016 -0.005 -0.058
C4 -0.039 0.009 0.052
C5 0.038 0.000 -0.051
C6 -0.018 -0.006 0.054
C7 -0.023 0.007 0.009
C8 0.007 -0.001 0.005
C9 -0.009 0.001 0.007
C10 -0.074 0.019 0.181
C11 -3.525 0.453 1.869
C12 -0.215 0.023 -0.088
O13 -0.043 0.007 0.013
H14 -0.005 0.000 -0.011
H15 -0.007 0.012 0.002
H16 0.005 -0.001 0.013
H17 -0.005 -0.004 -0.009
H18 0.003 0.001 0.003
H19 0.000 0.001 -0.005
H20 0.001 -0.003 -0.005
H21 0.000 0.000 -0.002
H22 -0.003 -0.001 -0.017
H23 3.861 -0.496 -1.994
H24 0.016 -0.005 0.019

## CN(C)/C=C\C=C\C#N

Positions:
C1 -1.165 -1.204 -0.363
N2 -1.315 0.166 -0.789
C3 -2.058 0.365 -2.017
C4 -0.440 1.140 -0.413
C5 0.649 1.121 0.402
C6 1.322 0.022 1.037
C7 2.395 0.189 1.843
C8 3.056 -0.922 2.438
N9 3.597 -1.824 2.927
H10 -2.065 -1.751 -0.636
H11 -0.307 -1.699 -0.829
H12 -1.055 -1.246 0.718
H13 -1.515 -0.009 -2.891
H14 -2.251 1.425 -2.158
H15 -3.012 -0.156 -1.954
H16 -0.705 2.106 -0.826
H17 1.082 2.097 0.584
H18 0.995 -0.991 0.862
H19 2.830 1.270 2.084

Forces:
C1 0.000 -0.002 -0.019
N2 -0.015 0.015 -0.005
C3 0.020 -0.001 -0.012
C4 -0.015 0.007 -0.010
C5 0.008 -0.013 0.011
C6 0.073 0.171 0.044
C7 0.916 2.309 0.502
C8 0.020 0.114 0.003
N9 0.005 -0.011 0.005
H10 -0.004 -0.003 0.004
H11 0.007 -0.002 -0.004
H12 0.002 -0.004 0.021
H13 -0.004 -0.001 0.004
H14 0.001 0.001 0.002
H15 -0.013 0.000 0.003
H16 -0.002 -0.009 0.001
H17 0.004 -0.014 -0.001
H18 0.010 -0.027 0.007
H19 -1.016 -2.534 -0.556

## CS(=O)(=O)/C=C/OCCCl

Positions:
C1 -1.759 2.539 -1.199
S2 -0.099 2.013 -1.498
O3 0.765 3.088 -1.114
O4 -0.048 1.475 -2.827
C5 0.140 0.710 -0.367
C6 0.247 -0.534 -0.850
O7 0.496 -1.650 -0.155
C8 0.673 -1.495 1.249
C9 0.957 -2.874 1.792
Cl10 1.164 -2.763 3.554
H11 -1.927 3.388 -1.856
H12 -2.438 1.726 -1.439
H13 -1.853 2.843 -0.159
H14 0.260 0.996 0.666
H15 0.143 -0.726 -1.908
H16 -0.160 -1.116 1.661
H17 1.508 -0.822 1.449
H18 1.872 -3.278 1.373
H19 0.132 -3.549 1.595

Forces:
C1 0.013 -0.006 0.035
S2 -0.010 -0.018 -0.018
O3 0.003 0.009 0.000
O4 0.002 0.006 0.013
C5 0.003 0.018 0.010
C6 -0.003 -0.054 0.008
O7 0.011 0.013 -0.136
C8 2.956 -1.309 -1.332
C9 0.103 0.004 -0.017
Cl10 -0.007 0.008 0.004
H11 -0.002 0.009 -0.005
H12 -0.002 0.001 0.000
H13 -0.001 -0.004 -0.024
H14 -0.003 0.004 0.007
H15 0.001 0.001 -0.006
H16 -3.085 1.387 1.494
H17 0.063 -0.035 -0.027
H18 -0.015 -0.016 0.003
H19 -0.028 -0.020 -0.009